Geometry (computed, gas phase, Å, at the energy minimum):

36
C13H13N5O3S2
H -1.221 3.564 0.918
H -0.977 1.649 2.659
N 2.459 -1.909 0.223
H 0.015 3.735 -0.315
C -0.668 1.346 -1.668
C 0.050 -2.062 0.706
O 0.035 -2.798 -0.448
H -2.034 2.922 -1.318
N -0.319 0.031 -1.345
N -2.480 -4.174 -2.355
C 0.391 2.143 1.071
S 3.260 -0.091 1.832
H 1.069 1.619 0.393
C 0.637 0.245 2.763
C 1.599 -0.500 1.885
H -0.952 0.485 1.346
C 3.518 -1.259 0.593
H 0.062 -0.476 3.342
C -0.168 1.619 -2.894
H 4.498 -1.422 0.172
O 0.489 0.511 -3.356
C 1.375 -1.488 0.955
O -0.920 -1.934 1.404
C -0.565 3.001 0.249
H 0.788 -1.361 -2.515
N -1.206 -3.812 -2.062
H -2.148 1.584 -0.195
C -0.321 1.129 1.956
H 1.204 0.858 3.465
C -1.443 2.215 -0.736
H 1.012 2.797 1.689
C -1.156 -3.233 -0.896
H -0.191 2.474 -3.543
S -2.680 -3.125 -0.140
N -3.358 -3.894 -1.468
C 0.348 -0.390 -2.368
SMILES: O=C(Oc1nnns1)c1ncsc1CCCCCc1cocn1

25
C11H6N4O3S
N 0.084 -3.497 -3.417
C 0.387 -4.404 -1.431
C -1.585 3.499 0.751
H -1.368 5.285 1.884
H -2.535 3.756 0.306
H 0.808 4.634 2.867
C 0.735 0.628 0.582
S 0.599 -4.756 0.252
N -1.218 0.303 -0.801
N 0.394 -4.696 -3.632
C 0.894 2.760 1.866
N -1.699 1.456 -0.455
C -0.023 -0.107 -0.293
C 0.480 -1.442 -0.711
H 0.085 -5.989 0.158
C 0.054 -3.256 -2.077
C -1.006 2.253 0.413
O -0.338 -2.041 -1.615
O 1.490 -1.937 -0.292
C -0.933 4.332 1.620
H 1.845 2.470 2.291
C 0.314 3.959 2.182
H 1.676 0.241 0.948
O 0.620 -5.331 -2.365
C 0.238 1.880 0.970
SMILES: O=C(Oc1nnoc1S)c1cc2ccccc2nn1

36
C13H13FN4O4S
C -1.730 0.943 -2.988
F -1.262 1.845 -0.857
C -1.664 -0.119 -3.887
C 1.380 -0.315 1.900
O -0.250 -0.194 3.685
C 0.880 -0.219 3.315
H 1.724 -1.509 -1.923
N 1.025 -0.885 7.365
C -2.710 1.909 -3.175
H -0.340 0.681 1.093
N -2.490 -0.261 -4.925
N 1.760 0.916 6.259
O -0.430 -0.195 -1.403
N 1.170 -1.228 6.168
H 3.206 -2.642 -0.273
C -3.578 1.769 -4.248
O 1.952 -0.135 4.193
C 0.696 -0.271 -0.523
H -0.459 -1.075 1.092
C 0.218 -0.238 0.920
H 1.347 0.592 -0.712
H -2.795 2.739 -2.490
H 3.384 -0.894 -0.167
S 2.326 -1.864 1.748
H -4.361 2.491 -4.429
O 1.388 0.460 7.477
C 1.620 -0.120 5.495
H 2.078 0.514 1.751
C -0.730 1.055 -1.873
C -3.427 0.675 -5.091
H -4.087 0.541 -5.938
C 2.687 -1.721 -0.016
H -0.916 -0.889 -3.759
C 1.441 -1.546 -0.869
H 0.178 1.583 -2.185
H 0.770 -2.394 -0.731
SMILES: O=C(Oc1nnon1)[C@@H]1C[C@H](O[C@H](F)c2cccnc2)CCS1

26
C9H6N6O4S
C 1.697 2.632 0.761
C 0.067 1.868 2.787
C -0.630 -3.312 -2.666
O -1.872 -4.792 -3.436
N 2.024 0.193 0.347
H 1.011 3.408 0.431
N -1.783 0.670 3.174
H 0.169 -0.231 3.402
N 1.533 -0.864 -0.299
C -2.080 1.872 2.813
H 2.713 2.951 0.528
C -0.397 0.649 3.154
C 0.506 -0.365 -0.987
S 1.655 2.518 2.586
H -0.408 1.663 -1.190
O -1.256 -0.803 -2.504
O -1.026 2.676 2.563
N -1.515 -4.177 -2.284
O 0.054 -2.519 -1.827
H 2.790 0.062 0.984
C -0.334 -1.193 -1.851
C 1.349 1.348 0.106
N -1.148 -4.231 -4.491
H -3.057 2.303 2.687
C 0.340 1.018 -0.767
N -0.401 -3.342 -4.020
SMILES: O=C(Oc1nnon1)c1cc(CSc2cnco2)[nH]n1

16
C6H3N3O3S
O 1.496 -1.658 -3.832
H 0.260 -0.633 2.832
S -2.241 1.843 2.068
O 0.030 0.005 -1.274
C 0.329 -0.384 0.032
C -1.309 0.837 3.098
C -0.518 0.315 0.995
H -1.462 0.865 4.163
C 0.815 -0.546 -2.212
C -1.466 1.256 0.676
O 1.174 -1.194 0.270
N 0.424 -1.470 -3.030
H -1.727 1.618 -0.304
N 2.521 -0.797 -3.426
C -0.428 0.073 2.395
N 2.102 -0.130 -2.451
SMILES: O=C(Oc1nnon1)c1ccsc1